**Calculated geometry (isolated molecules, Å, at the energy minimum)**

31
C9H13BN4O4
C 2.100 1.065 1.170
C -1.124 -0.795 0.347
H -1.649 0.711 1.715
H 2.122 1.890 1.888
C 1.125 1.387 0.044
O -2.086 -1.980 2.156
O -0.236 1.472 0.518
B 1.419 2.775 -0.659
H 3.100 0.973 0.743
C -1.089 -0.674 -0.992
N -1.736 -2.322 -4.028
C 0.239 -0.031 2.378
O 0.482 3.755 -0.677
H 1.714 -1.049 1.171
H 1.206 0.576 -0.691
H 2.325 -0.447 2.705
C -1.707 -1.991 1.002
H -0.133 -0.918 2.881
C -0.724 0.357 1.253
N -2.102 -2.796 -1.884
H -0.309 3.444 -0.225
C -1.498 -1.617 -2.023
H 2.714 3.843 -1.621
H -0.738 0.259 -1.411
N -2.215 -3.174 -3.143
H -2.644 -4.043 -3.414
N -1.275 -1.320 -3.334
H -1.806 -2.892 0.387
O 2.637 2.969 -1.231
C 1.663 -0.211 1.873
H 0.224 0.785 3.104

Structure: O=C/C(=C\c1nn[nH]n1)[C@H]1CCC[C@H](B(O)O)O1

31
C9H13BN4O4
C 1.683 1.023 -2.156
O 1.553 0.286 -3.113
C 1.033 1.593 0.185
C 1.861 2.772 0.386
B -2.993 -0.929 1.237
H 1.354 -1.625 0.214
O -0.940 -0.243 0.146
H -1.992 -3.435 0.341
H -0.631 -2.992 -1.665
C -0.158 -2.879 -0.685
N 3.263 4.365 0.135
H -2.391 -1.324 -0.843
H 0.393 -3.798 -0.487
C 0.013 -0.390 -0.895
N 1.784 3.459 1.526
N 2.766 3.322 -0.469
H -0.785 -2.666 1.366
C -1.234 -2.652 0.369
H 1.510 -1.786 -1.541
O -3.969 -1.829 1.526
H -2.205 0.779 1.547
H 2.865 5.138 1.979
H 2.362 1.882 -2.184
H -0.511 -0.421 -1.858
N 2.662 4.417 1.307
C 0.926 0.804 -0.899
H 0.426 1.349 1.046
H -4.578 -1.497 2.189
C -1.909 -1.304 0.147
O -2.953 0.270 1.873
C 0.796 -1.691 -0.724

Structure: O=C/C(=C\c1nn[nH]n1)[C@H]1CCC[C@@H](B(O)O)O1

20
C4H12N2O2
H 0.878 -0.755 -1.560
H 1.242 1.405 1.514
H -1.618 -0.792 -2.259
N -1.744 -0.084 -1.546
H -1.277 -0.957 0.052
H 1.764 -1.953 0.380
H -2.586 0.424 -1.783
C 0.532 -0.369 0.505
H 1.498 0.785 -1.001
C 0.640 0.115 -0.941
C 0.351 0.780 1.495
O -0.584 -1.253 0.670
O 0.167 0.270 2.800
H -0.499 -0.420 2.708
H -0.852 1.674 -0.898
C -0.584 0.817 -1.515
N 1.750 -1.054 0.845
H 1.759 -1.230 1.842
H -0.507 1.389 1.198
H -0.330 1.208 -2.505

Structure: NCC[C@](N)(O)CO

30
C12H14ClNO2
H 3.192 -0.359 -1.850
C -1.097 2.436 -0.011
C -2.430 2.603 -0.773
H -3.594 0.663 -0.548
C 2.198 -2.138 -1.208
C -1.496 0.966 0.259
H -0.170 2.629 -0.549
H 2.139 1.025 -0.063
C 0.749 -1.975 0.677
H -1.569 0.955 2.404
H -1.101 3.012 0.916
C 1.330 -2.749 -0.314
N 2.816 -2.950 -2.263
H 0.795 1.240 1.792
C -1.152 0.346 1.598
C 2.506 -0.790 -1.138
C 1.913 -0.030 -0.137
C -2.962 1.368 -0.013
O 3.602 -2.397 -3.018
H -2.305 2.388 -1.833
H 0.083 -2.435 1.394
H -1.592 -0.650 1.683
Cl 0.687 -0.397 3.452
O 2.505 -4.131 -2.323
H -1.133 0.336 -0.556
H -3.457 1.662 0.913
C 0.353 0.246 1.803
H 1.126 -3.804 -0.405
H -2.967 3.541 -0.661
C 1.032 -0.611 0.772

Structure: O=[N+]([O-])c1ccc([C@H](Cl)CC2CCC2)cc1

23
C10H8N4O
H -2.493 -3.290 -0.424
N -4.760 -1.538 -1.771
H 2.684 2.853 1.645
C -3.168 -2.578 0.043
H -3.778 -3.102 0.775
C 2.285 2.135 0.944
H 0.593 1.659 2.156
H -2.884 -0.863 1.198
C -4.052 -2.012 -0.991
H 2.953 0.767 -2.082
O -0.746 -1.772 -0.878
C 4.176 2.576 -0.551
C 1.111 1.462 1.226
C 2.958 1.884 -0.253
N -2.368 -1.576 0.710
C -1.199 -1.180 0.076
C 0.589 0.531 0.324
H 0.859 -0.437 -1.574
N 5.161 3.139 -0.787
C 1.256 0.280 -0.877
N -0.615 -0.090 0.679
C 2.434 0.958 -1.154
H -0.996 0.194 1.565

Structure: N#CCNC(=O)Nc1ccc(C#N)cc1

20
C7H9NO3
O 0.386 -0.774 0.665
N -0.042 3.184 -1.998
C 1.140 -1.717 0.054
H -2.475 1.234 -1.328
C -0.170 0.230 -0.193
C 1.598 -2.750 1.035
H 2.193 -2.277 1.814
H -1.175 1.185 1.507
H 2.185 -3.501 0.519
O -2.552 0.008 0.411
C -2.505 1.278 -0.247
H -0.476 -0.230 -1.131
H -3.134 2.044 0.185
C 0.392 2.357 -1.316
C 0.899 1.295 -0.451
H 0.733 -3.207 1.512
C -1.364 0.782 0.517
O 1.392 -1.696 -1.122
H 1.220 1.729 0.496
H 1.758 0.828 -0.928

Structure: CC(=O)O[C@H](CC#N)[C@H]1CO1